# Conformers of COCCCCc1ccccc1 (computed, isolated molecules, atoms numbered as in the SMILES, hydrogens last, machine-learned potential, ±0.1 kcal/mol)

| conformer | shape | ΔE (kcal/mol) |
| --- | --- | --- |
| 1 | C1-O2-C3-C4 180°; O2-C3-C4-C5 -56°; C3-C4-C5-C6 -62°; C4-C5-C6-C7 -60°; C5-C6-C7-C8 -67° | 0.00 |
| 2 | C1-O2-C3-C4 -180°; O2-C3-C4-C5 -55°; C3-C4-C5-C6 -59°; C4-C5-C6-C7 -59°; C5-C6-C7-C8 116° | 0.01 |
| 3 | C1-O2-C3-C4 179°; O2-C3-C4-C5 -64°; C3-C4-C5-C6 179°; C4-C5-C6-C7 179°; C5-C6-C7-C8 83° | 0.04 |
| 4 | C1-O2-C3-C4 -179°; O2-C3-C4-C5 62°; C3-C4-C5-C6 177°; C4-C5-C6-C7 61°; C5-C6-C7-C8 70° | 0.17 |
| 5 | C1-O2-C3-C4 -179°; O2-C3-C4-C5 -56°; C3-C4-C5-C6 -59°; C4-C5-C6-C7 -174°; C5-C6-C7-C8 97° | 0.30 |